# Computed reaction enthalpies from bond strengths (isolated molecules, 298.15 K, bond dissociation enthalpies in kJ/mol, machine-learned potential, ±2 kJ/mol)

CSCC(N)CN(C)C + S → CN(C)CC(N)CS + CS
Broken: C-S in CSCC(N)CN(C)C 306.1, S-H in S 380.5
Formed: C-S in CN(C)CC(N)CS 314.1, S-H in CS 360.3
ΔH = 686.6 - 674.4 = 12.2 kJ/mol